## Calculated vibrations (gas phase, harmonic)

### O=C(O[C@@H]1CN[C@@H]2CC[C@H]21)c1nc[nH]n1, C9H12N4O2

Harmonic vibrations (cm^-1): 30, 45, 66, 76, 108, 183, 215, 235, 267, 318, 344, 453, 466, 513, 554, 586, 606, 652, 684, 690, 781, 807, 818, 850, 870, 872, 888, 937, 965, 983, 993, 999, 1010, 1056, 1071, 1092, 1114, 1115, 1159, 1170, 1191, 1199, 1218, 1230, 1233, 1246, 1250, 1291, 1308, 1313, 1334, 1366, 1382, 1411, 1433, 1448, 1476, 1488, 1494, 1506, 1514, 1545, 1794, 2938, 3043, 3056, 3076, 3079, 3090, 3112, 3140, 3152, 3271, 3534, 3668
Zero-point energy: 577 kJ/mol
Entropy at 298.15 K (vibrations below 60 cm^-1 counted as 60): 470.1 J/(mol K)
Rotational constants (GHz): 1.688, 0.283, 0.258

### CC(=O)C[C@@H](N)COC(C)=O, C7H13NO3

Harmonic vibrations (cm^-1): 39, 40, 53, 69, 88, 106, 117, 189, 206, 244, 300, 338, 358, 433, 462, 488, 517, 607, 612, 658, 826, 844, 884, 917, 956, 974, 992, 1008, 1044, 1073, 1086, 1120, 1181, 1202, 1223, 1271, 1283, 1298, 1321, 1388, 1399, 1408, 1417, 1440, 1461, 1475, 1481, 1487, 1489, 1506, 1659, 1772, 1803, 3002, 3025, 3045, 3060, 3067, 3072, 3116, 3116, 3141, 3165, 3183, 3506, 3587
Zero-point energy: 531 kJ/mol
Entropy at 298.15 K (vibrations below 60 cm^-1 counted as 60): 482.9 J/(mol K)
Rotational constants (GHz): 3.297, 0.408, 0.379

### S[C@@H]1CO[C@@H](c2ccccc2)C1, C10H12OS

Harmonic vibrations (cm^-1): 29, 37, 88, 165, 201, 223, 257, 286, 385, 405, 412, 467, 523, 586, 626, 710, 732, 758, 776, 830, 863, 915, 925, 936, 949, 981, 992, 998, 1007, 1017, 1048, 1081, 1096, 1112, 1125, 1172, 1182, 1195, 1232, 1261, 1265, 1303, 1310, 1325, 1344, 1348, 1374, 1393, 1483, 1490, 1528, 1531, 1633, 1654, 2692, 3017, 3047, 3059, 3070, 3101, 3135, 3163, 3182, 3192, 3205, 3211
Zero-point energy: 518 kJ/mol
Entropy at 298.15 K (vibrations below 60 cm^-1 counted as 60): 432.4 J/(mol K)
Rotational constants (GHz): 1.747, 0.442, 0.424

### FC(F)(F)[C@@H]1CCC[C@H](C2CC2)C1, C10H15F3

Harmonic vibrations (cm^-1): 56, 66, 100, 120, 138, 196, 248, 250, 298, 316, 377, 403, 442, 465, 488, 506, 568, 585, 696, 778, 805, 830, 836, 875, 880, 897, 928, 935, 974, 981, 1003, 1049, 1064, 1075, 1094, 1128, 1130, 1138, 1138, 1156, 1201, 1208, 1210, 1225, 1251, 1279, 1289, 1305, 1315, 1325, 1351, 1368, 1384, 1385, 1389, 1429, 1439, 1474, 1490, 1494, 1498, 1512, 1520, 2985, 3014, 3023, 3029, 3036, 3046, 3075, 3084, 3093, 3101, 3139, 3140, 3145, 3225, 3238
Zero-point energy: 626 kJ/mol
Entropy at 298.15 K (vibrations below 60 cm^-1 counted as 60): 455.5 J/(mol K)
Rotational constants (GHz): 1.403, 0.445, 0.371

### C=C/C=N/C[N+](=O)[O-], C4H6N2O2

Harmonic vibrations (cm^-1): 25, 35, 155, 166, 220, 343, 398, 474, 550, 637, 656, 765, 922, 951, 963, 998, 1028, 1086, 1105, 1219, 1248, 1307, 1355, 1379, 1404, 1465, 1497, 1625, 1658, 1710, 3025, 3027, 3152, 3166, 3199, 3251
Zero-point energy: 276 kJ/mol
Entropy at 298.15 K (vibrations below 60 cm^-1 counted as 60): 375.9 J/(mol K)
Rotational constants (GHz): 7.464, 0.881, 0.830

### FC(F)(F)OC[C@@H]1CC[C@@H]2S[C@H]12, C7H9F3OS

Harmonic vibrations (cm^-1): 17, 42, 91, 117, 184, 213, 261, 290, 324, 440, 461, 501, 581, 610, 623, 626, 650, 698, 746, 854, 862, 897, 926, 944, 966, 1010, 1054, 1065, 1084, 1110, 1128, 1158, 1191, 1199, 1226, 1267, 1277, 1293, 1303, 1313, 1330, 1354, 1372, 1388, 1444, 1487, 1500, 1522, 3034, 3039, 3056, 3073, 3110, 3115, 3125, 3185, 3198
Zero-point energy: 418 kJ/mol
Entropy at 298.15 K (vibrations below 60 cm^-1 counted as 60): 436.1 J/(mol K)
Rotational constants (GHz): 1.810, 0.408, 0.375